Calculated reaction enthalpies from bond strengths (isolated molecules, 298.15 K, bond dissociation enthalpies in kJ/mol, from a machine-learned potential, ±2 kJ/mol)

COC(=O)COc1cccc(F)c1 + hydrogen ([H][H]) → methanol (CO) + O=CCOc1cccc(F)c1: ΔH 40.3 kJ/mol
  broken: O-C in COC(=O)COc1cccc(F)c1 418.2, H-H in hydrogen ([H][H]) 435.4
  formed: O-H in methanol (CO) 438.1, C-H in O=CCOc1cccc(F)c1 375.2

COC(=O)COc1cccc(N)c1 + methane (C) → CC(=O)COc1cccc(N)c1 + methanol (CO): ΔH 56.5 kJ/mol
  broken: C-O in COC(=O)COc1cccc(N)c1 418.3, C-H in methane (C) 438.0
  formed: C-C in CC(=O)COc1cccc(N)c1 361.7, O-H in methanol (CO) 438.1

COC(=O)COc1cccc(O)c1 + water (O) → COC(=O)O + COc1cccc(O)c1: ΔH -11.5 kJ/mol
  broken: C-C in COC(=O)COc1cccc(O)c1 369.4, O-H in water (O) 496.4
  formed: C-O in COC(=O)O 468.3, C-H in COc1cccc(O)c1 409.0

COC(=O)COc1cccc(S(C)(=O)=O)c1 + hydrogen peroxide (OO) → CS(=O)(=O)c1cccc(O)c1 + COC(=O)COO: ΔH -24.5 kJ/mol
  broken: C-O in COC(=O)COc1cccc(S(C)(=O)=O)c1 435.1, O-O in hydrogen peroxide (OO) 209.5
  formed: C-O in CS(=O)(=O)c1cccc(O)c1 468.8, O-O in COC(=O)COO 200.3